Calculated electron affinities of radicals (gas phase, 298.15 K, from a machine-learned potential, ±0.5 kcal/mol)

| radical | anion | electron affinity (kcal/mol) |
| --- | --- | --- |
| [NH]c1nccc([N+](=O)[O-])n1 | [NH-]c1nccc([N+](=O)[O-])n1 | 73.2 |
| [O]C(=O)c1ccnc(Br)n1 | O=C([O-])c1ccnc(Br)n1 | 95.6 |
| [O]C(=O)c1ccnc(CO)n1 | O=C([O-])c1ccnc(CO)n1 | 95.0 |
| [O]Cc1nccc(C(=O)O)n1 | O=C(O)c1ccnc(C[O-])n1 | 59.5 |
| [O]C(=O)c1ccnc(F)n1 | O=C([O-])c1ccnc(F)n1 | 94.8 |
| [O]C(=O)c1ccnc(O)n1 | O=C([O-])c1ccnc(O)n1 | 92.0 |
| [O]c1nccc(C(=O)O)n1 | O=C(O)c1ccnc([O-])n1 | 91.6 |
| [O]C(=O)c1ccnc(S)n1 | O=C([O-])c1ccnc(S)n1 | 92.7 |
| O=C(O)c1ccnc([S])n1 | O=C(O)c1ccnc([S-])n1 | 78.8 |
| [O]C(=O)c1nccc(-c2ccccc2)n1 | O=C([O-])c1nccc(-c2ccccc2)n1 | 84.0 |
| [O]C(=O)c1nccc(C2CC2)n1 | O=C([O-])c1nccc(C2CC2)n1 | 79.0 |
| [O]C(=O)c1nccc(F)n1 | O=C([O-])c1nccc(F)n1 | 85.0 |
| [O]C(=O)c1nccc(O)n1 | O=C([O-])c1nccc(O)n1 | 82.2 |
| [O]c1ccnc(C(=O)O)n1 | O=C(O)c1nccc([O-])n1 | 97.1 |
| [O]Cc1nccc(C=O)n1 | O=Cc1ccnc(C[O-])n1 | 54.3 |